## Bonds broken and formed (computed, isolated molecules, 298.15 K, bond dissociation enthalpies in kJ/mol, from a machine-learned potential, ±2 kJ/mol)

O=C(O)n1cccc1 + chloromethane (CCl) → methane (C) + O=C(O)n1cccc1Cl
Broken: H-C in O=C(O)n1cccc1 507, C-Cl in chloromethane (CCl) 350
Formed: H-C in methane (C) 438, C-Cl in O=C(O)n1cccc1Cl 409
ΔH = 857 - 847 = 10 kJ/mol

O=[N+]([O-])n1cccc1 + ammonia (N) → N[N+](=O)[O-] + pyrrole (c1cc[nH]c1)
Broken: N-N in O=[N+]([O-])n1cccc1 147, N-H in ammonia (N) 449
Formed: N-N in N[N+](=O)[O-] 215, N-H in pyrrole (c1cc[nH]c1) 398
ΔH = 596 - 613 = -17 kJ/mol

c1ccc(On2cccc2)cc1 + chloromethane (CCl) → anisole (COc1ccccc1) + Cln1cccc1
Broken: O-N in c1ccc(On2cccc2)cc1 106, C-Cl in chloromethane (CCl) 350
Formed: O-C in anisole (COc1ccccc1) 272, N-Cl in Cln1cccc1 202
ΔH = 456 - 474 = -18 kJ/mol

BrC1CCN(c2ccccc2)CC1 + chlorine (ClCl) → Clc1ccccc1N1CCC(Br)CC1 + hydrogen chloride (Cl)
Broken: C-H in BrC1CCN(c2ccccc2)CC1 466, Cl-Cl in chlorine (ClCl) 242
Formed: C-Cl in Clc1ccccc1N1CCC(Br)CC1 397, H-Cl in hydrogen chloride (Cl) 431
ΔH = 708 - 828 = -120 kJ/mol